## Bond strengths, computed (gas phase, 298.15 K, ±0.5 kcal/mol)

### CON1CCC(C=O)C1

{"bond": "N-O", "radicals_formed": "C[O] + O=CC1CC[N]C1", "bond_dissociation_enthalpy_kcal_per_mol": 52.5}
{"bond": "C-O", "radicals_formed": "[CH3] + [O]N1CCC(C=O)C1", "bond_dissociation_enthalpy_kcal_per_mol": 54.4}
{"bond": "C-C", "radicals_formed": "CON1C[CH]CC1 + [CH]=O", "bond_dissociation_enthalpy_kcal_per_mol": 81.9}
{"bond": "C-H", "radicals_formed": "CON1CC[C](C=O)C1 + [H]", "bond_dissociation_enthalpy_kcal_per_mol": 87.6}
{"bond": "C-H", "radicals_formed": "CON1CCC([C]=O)C1 + [H]", "bond_dissociation_enthalpy_kcal_per_mol": 89.3}
{"bond": "C-H", "radicals_formed": "CON1[CH]C(C=O)CC1 + [H]", "bond_dissociation_enthalpy_kcal_per_mol": 94.5}
{"bond": "C-H", "radicals_formed": "CON1[CH]CC(C=O)C1 + [H]", "bond_dissociation_enthalpy_kcal_per_mol": 95.0}
{"bond": "C-H", "radicals_formed": "[CH2]ON1CCC(C=O)C1 + [H]", "bond_dissociation_enthalpy_kcal_per_mol": 96.6}
{"bond": "C-H", "radicals_formed": "CON1C[CH]C(C=O)C1 + [H]", "bond_dissociation_enthalpy_kcal_per_mol": 98.9}

### CON1CCC(Cc2ccccc2)C1

{"bond": "C-O", "radicals_formed": "[CH3] + [O]N1CCC(Cc2ccccc2)C1", "bond_dissociation_enthalpy_kcal_per_mol": 51.9}
{"bond": "N-O", "radicals_formed": "C[O] + c1ccc(CC2CC[N]C2)cc1", "bond_dissociation_enthalpy_kcal_per_mol": 51.9}
{"bond": "C-C", "radicals_formed": "CON1C[CH]CC1 + [CH2]c1ccccc1", "bond_dissociation_enthalpy_kcal_per_mol": 75.8}
{"bond": "C-H", "radicals_formed": "CON1CCC([CH]c2ccccc2)C1 + [H]", "bond_dissociation_enthalpy_kcal_per_mol": 89.3}
{"bond": "C-H", "radicals_formed": "CON1[CH]CC(Cc2ccccc2)C1 + [H]", "bond_dissociation_enthalpy_kcal_per_mol": 93.3}
{"bond": "C-H", "radicals_formed": "CON1[CH]C(Cc2ccccc2)CC1 + [H]", "bond_dissociation_enthalpy_kcal_per_mol": 93.3}
{"bond": "C-H", "radicals_formed": "[CH2]ON1CCC(Cc2ccccc2)C1 + [H]", "bond_dissociation_enthalpy_kcal_per_mol": 96.4}
{"bond": "C-H", "radicals_formed": "CON1CC[C](Cc2ccccc2)C1 + [H]", "bond_dissociation_enthalpy_kcal_per_mol": 96.6}
{"bond": "C-H", "radicals_formed": "CON1C[CH]C(Cc2ccccc2)C1 + [H]", "bond_dissociation_enthalpy_kcal_per_mol": 98.2}
{"bond": "C-C", "radicals_formed": "[CH2]C1CCN(OC)C1 + [c]1ccccc1", "bond_dissociation_enthalpy_kcal_per_mol": 103.8}
{"bond": "C-H", "radicals_formed": "CON1CCC(Cc2[c]cccc2)C1 + [H]", "bond_dissociation_enthalpy_kcal_per_mol": 112.3}
{"bond": "C-H", "radicals_formed": "CON1CCC(Cc2c[c]ccc2)C1 + [H]", "bond_dissociation_enthalpy_kcal_per_mol": 112.4}
{"bond": "C-H", "radicals_formed": "CON1CCC(Cc2cc[c]cc2)C1 + [H]", "bond_dissociation_enthalpy_kcal_per_mol": 112.8}

### CON1CCC(Cl)C1

{"bond": "N-O", "radicals_formed": "C[O] + ClC1CC[N]C1", "bond_dissociation_enthalpy_kcal_per_mol": 51.5}
{"bond": "C-O", "radicals_formed": "[CH3] + [O]N1CCC(Cl)C1", "bond_dissociation_enthalpy_kcal_per_mol": 53.6}
{"bond": "C-Cl", "radicals_formed": "CON1C[CH]CC1 + [Cl]", "bond_dissociation_enthalpy_kcal_per_mol": 83.2}
{"bond": "C-H", "radicals_formed": "CON1[CH]C(Cl)CC1 + [H]", "bond_dissociation_enthalpy_kcal_per_mol": 92.8}
{"bond": "C-H", "radicals_formed": "CON1[CH]CC(Cl)C1 + [H]", "bond_dissociation_enthalpy_kcal_per_mol": 94.4}
{"bond": "C-H", "radicals_formed": "CON1CC[C](Cl)C1 + [H]", "bond_dissociation_enthalpy_kcal_per_mol": 96.2}
{"bond": "C-H", "radicals_formed": "[CH2]ON1CCC(Cl)C1 + [H]", "bond_dissociation_enthalpy_kcal_per_mol": 96.5}
{"bond": "C-H", "radicals_formed": "CON1C[CH]C(Cl)C1 + [H]", "bond_dissociation_enthalpy_kcal_per_mol": 98.0}

### CON1CCC(N(C)C)C1

{"bond": "N-O", "radicals_formed": "C[O] + CN(C)C1CC[N]C1", "bond_dissociation_enthalpy_kcal_per_mol": 51.7}
{"bond": "C-O", "radicals_formed": "[CH3] + CN(C)C1CCN([O])C1", "bond_dissociation_enthalpy_kcal_per_mol": 51.8}
{"bond": "C-N", "radicals_formed": "C[N]C1CCN(OC)C1 + [CH3]", "bond_dissociation_enthalpy_kcal_per_mol": 77.6}
{"bond": "C-N", "radicals_formed": "CON1C[CH]CC1 + C[N]C", "bond_dissociation_enthalpy_kcal_per_mol": 77.7}
{"bond": "C-H", "radicals_formed": "CON1CC[C](N(C)C)C1 + [H]", "bond_dissociation_enthalpy_kcal_per_mol": 91.6}
{"bond": "C-H", "radicals_formed": "[CH2]N(C)C1CCN(OC)C1 + [H]", "bond_dissociation_enthalpy_kcal_per_mol": 93.1}
{"bond": "C-H", "radicals_formed": "CON1[CH]CC(N(C)C)C1 + [H]", "bond_dissociation_enthalpy_kcal_per_mol": 93.4}
{"bond": "C-H", "radicals_formed": "CON1[CH]C(N(C)C)CC1 + [H]", "bond_dissociation_enthalpy_kcal_per_mol": 93.8}
{"bond": "C-H", "radicals_formed": "[CH2]ON1CCC(N(C)C)C1 + [H]", "bond_dissociation_enthalpy_kcal_per_mol": 96.8}
{"bond": "C-H", "radicals_formed": "CON1C[CH]C(N(C)C)C1 + [H]", "bond_dissociation_enthalpy_kcal_per_mol": 99.1}